## Deprotonation enthalpy by substituent (computed, gas phase, 298.15 K, machine-learned potential, ±2 kJ/mol)

substituent,molecule,product,deprotonation enthalpy (kJ/mol)
carboxy,COC(=O)CC(=O)OCC(=O)O,COC(=O)[CH-]C(=O)OCC(=O)O,1380
methylsulfonyl,COC(=O)CC(=O)OCS(C)(=O)=O,COC(=O)[CH-]C(=O)OCS(C)(=O)=O,1394
carbamoyl,COC(=O)CC(=O)OCC(N)=O,COC(=O)[CH-]C(=O)OCC(N)=O,1402
cyano,COC(=O)CC(=O)OCC#N,COC(=O)[CH-]C(=O)OCC#N,1408
trifluoromethyl,COC(=O)CC(=O)OCC(F)(F)F,COC(=O)[CH-]C(=O)OCC(F)(F)F,1418
acetyl,COC(=O)CC(=O)OCC(C)=O,COC(=O)[CH-]C(=O)OCC(C)=O,1419
hydroxy,COC(=O)CC(=O)OCO,COC(=O)[CH-]C(=O)OCO,1426
methoxy,COCOC(=O)CC(=O)OC,COCOC(=O)[CH-]C(=O)OC,1439
ethynyl,C#CCOC(=O)CC(=O)OC,C#CCOC(=O)[CH-]C(=O)OC,1440
tert-butyl,COC(=O)CC(=O)OCC(C)(C)C,COC(=O)[CH-]C(=O)OCC(C)(C)C,1447
isopropyl,COC(=O)CC(=O)OCC(C)C,COC(=O)[CH-]C(=O)OCC(C)C,1451
methyl,CCOC(=O)CC(=O)OC,CCOC(=O)[CH-]C(=O)OC,1455